Computed bonds broken and formed (gas phase, 298.15 K, bond dissociation enthalpies in kJ/mol, ±2 kJ/mol):

O=CCC=CCC(=O)O + methane, C -> CC(=O)CC=CCC(=O)O + hydrogen, [H][H]; broken C-H in O=CCC=CCC(=O)O 373.2, C-H in methane, C 438.0; formed C-C in CC(=O)CC=CCC(=O)O 354.0, H-H in hydrogen, [H][H] 435.4; ΔH 811.2 - 789.4 = 21.8 kJ/mol

C=CCOc1cnsn1 + hydrogen sulfide, S -> C=CS + COc1cnsn1; broken C-C in C=CCOc1cnsn1 415.6, S-H in hydrogen sulfide, S 380.5; formed C-S in C=CS 360.7, C-H in COc1cnsn1 415.1; ΔH 796.1 - 775.8 = 20.3 kJ/mol